Bond lengths and angles (computed, gas phase, atoms numbered as in the SMILES, hydrogens last)

C=C[C@]1(N(C)CNN)CN[C@@H](S)C1

bond: length (Å)
C1=C2: 1.333
C2-C3: 1.503
C3-N4: 1.481
N4-C5: 1.458
N4-C6: 1.451
C6-N7: 1.454
N7-N8: 1.425
C3-C9: 1.539
C9-N10: 1.461
N10-C11: 1.467
C11-S12: 1.831
C11-C13: 1.538
C13-C3: 1.530
C1-H14: 1.081
C1-H15: 1.081
C2-H16: 1.087
C5-H17: 1.089
C5-H18: 1.097
C5-H19: 1.087
C6-H20: 1.098
C6-H21: 1.097
N7-H22: 1.012
N8-H23: 1.014
N8-H24: 1.019
C9-H25: 1.092
C9-H26: 1.086
N10-H27: 1.012
C11-H28: 1.088
S12-H29: 1.338
C13-H30: 1.086
C13-H31: 1.091

angle: value (degrees)
C1-C2-C3: 126.4
C2-C3-N4: 111.6
C2-C3-C9: 111.7
C2-C3-C13: 115.9
N4-C3-C9: 110.6
N4-C3-C13: 108.3
C9-C3-C13: 98.0
C3-N4-C5: 113.2
C3-N4-C6: 115.7
C5-N4-C6: 111.7
N4-C6-N7: 111.1
C6-N7-N8: 113.7
C3-C9-N10: 106.3
C9-N10-C11: 107.2

CN(C)c1ccc(/C=C\C2CCCC2)cc1

bond: length (Å)
C1-N2: 1.448
N2-C3: 1.448
N2-C4: 1.390
C4:C5: 1.405
C5:C6: 1.386
C6:C7: 1.397
C7-C8: 1.470
C8=C9: 1.341
C9-C10: 1.492
C10-C11: 1.534
C11-C12: 1.540
C12-C13: 1.548
C13-C14: 1.531
C7:C15: 1.397
C15:C16: 1.388
C16:C4: 1.404
C14-C10: 1.533
C1-H17: 1.097
C1-H18: 1.086
C1-H19: 1.088
C3-H20: 1.088
C3-H21: 1.097
C3-H22: 1.086
C5-H23: 1.078
C6-H24: 1.083
C8-H25: 1.085
C9-H26: 1.087
C10-H27: 1.093
C11-H28: 1.093
C11-H29: 1.089
C12-H30: 1.089
C12-H31: 1.089
C13-H32: 1.090
C13-H33: 1.089
C14-H34: 1.090
C14-H35: 1.094
C15-H36: 1.081
C16-H37: 1.079

angle: value (degrees)
C1-N2-C3: 115.6
C1-N2-C4: 117.4
C3-N2-C4: 117.4
N2-C4-C5: 121.4
N2-C4-C16: 121.4
C5-C4-C16: 117.2
C4-C5-C6: 120.9
C5-C6-C7: 122.1
C6-C7-C8: 119.8
C6-C7-C15: 116.8
C8-C7-C15: 123.4
C7-C8-C9: 127.6
C8-C9-C10: 127.8
C9-C10-C11: 113.3

O=C(N[C@H]1SCCC[C@@H]1CCO)c1nccnn1

bond: length (Å)
O1=C2: 1.221
C2-N3: 1.344
N3-C4: 1.456
C4-S5: 1.801
S5-C6: 1.811
C6-C7: 1.518
C7-C8: 1.524
C8-C9: 1.529
C9-C10: 1.526
C10-C11: 1.527
C11-O12: 1.413
C2-C13: 1.514
C13:N14: 1.337
N14:C15: 1.321
C15:C16: 1.396
C16:N17: 1.326
N17:N18: 1.331
C9-C4: 1.535
N18:C13: 1.330
N3-H19: 1.008
C4-H20: 1.091
C6-H21: 1.089
C6-H22: 1.092
C7-H23: 1.091
C7-H24: 1.092
C8-H25: 1.094
C8-H26: 1.091
C9-H27: 1.092
C10-H28: 1.093
C10-H29: 1.092
C11-H30: 1.089
C11-H31: 1.095
O12-H32: 0.966
C15-H33: 1.082
C16-H34: 1.080

angle: value (degrees)
O1-C2-N3: 124.3
O1-C2-C13: 121.4
N3-C2-C13: 114.3
C2-N3-C4: 119.1
N3-C4-S5: 111.4
N3-C4-C9: 111.0
S5-C4-C9: 114.7
C4-S5-C6: 100.4
S5-C6-C7: 112.2
C6-C7-C8: 111.1
C7-C8-C9: 114.6
C8-C9-C10: 113.3
C8-C9-C4: 112.6
C10-C9-C4: 111.8

C/C=C/C=C\N

bond: length (Å)
C1-C2: 1.494
C2=C3: 1.341
C3-C4: 1.449
C4=C5: 1.345
C5-N6: 1.392
C1-H7: 1.091
C1-H8: 1.091
C1-H9: 1.089
C2-H10: 1.086
C3-H11: 1.086
C4-H12: 1.081
C5-H13: 1.081
N6-H14: 1.005
N6-H15: 1.006

angle: value (degrees)
C1-C2-C3: 124.5
C2-C3-C4: 124.3
C3-C4-C5: 125.1
C4-C5-N6: 126.3

C/C=C\C=C\N

bond: length (Å)
C1-C2: 1.496
C2=C3: 1.343
C3-C4: 1.449
C4=C5: 1.344
C5-N6: 1.390
C1-H7: 1.087
C1-H8: 1.091
C1-H9: 1.091
C2-H10: 1.083
C3-H11: 1.085
C4-H12: 1.083
C5-H13: 1.083
N6-H14: 1.005
N6-H15: 1.007

angle: value (degrees)
C1-C2-C3: 126.5
C2-C3-C4: 127.0
C3-C4-C5: 121.8
C4-C5-N6: 125.7